**Reaction enthalpies from bond strengths, calculated (isolated molecules, 298.15 K, bond dissociation enthalpies in kJ/mol, machine-learned potential, ±2 kJ/mol)**

COc1ccco1 (2-methoxyfuran) + ClCl (chlorine) → Cl (hydrogen chloride) + COc1ccc(Cl)o1: ΔH -108.8 kJ/mol
  broken: H-C in COc1ccco1 (2-methoxyfuran) 505.2, Cl-Cl in ClCl (chlorine) 242.0
  formed: H-Cl in Cl (hydrogen chloride) 431.1, C-Cl in COc1ccc(Cl)o1 424.9